Calculated vibrations (isolated molecules, harmonic)

CCn1cc(C(C)(C)C)cn1, C9H16N2:

Harmonic vibrations (cm^-1): 28, 39, 101, 151, 160, 228, 240, 288, 294, 300, 328, 338, 376, 397, 456, 486, 572, 658, 694, 701, 798, 808, 847, 868, 946, 954, 962, 973, 1008, 1023, 1049, 1056, 1107, 1121, 1153, 1208, 1249, 1256, 1269, 1286, 1383, 1387, 1396, 1399, 1404, 1417, 1419, 1428, 1484, 1485, 1490, 1493, 1496, 1498, 1509, 1510, 1516, 1525, 1608, 3025, 3025, 3030, 3047, 3070, 3101, 3103, 3104, 3108, 3111, 3113, 3116, 3129, 3144, 3241, 3258
Zero-point energy: 150.6 kcal/mol
Entropy at 298.15 K (vibrations below 60 cm^-1 counted as 60): 445.6 J/(mol K)
Rotational constants (GHz): 2.431, 0.605, 0.568

CCn1cc(C)c(C(=O)CCN(C)c2ccccn2)c1, C16H21N3O:

Harmonic vibrations (cm^-1): 21, 25, 41, 54, 73, 87, 100, 122, 138, 157, 180, 189, 200, 216, 245, 258, 268, 276, 347, 379, 394, 406, 422, 427, 512, 516, 538, 554, 593, 608, 630, 638, 656, 736, 746, 753, 763, 773, 785, 801, 826, 854, 900, 923, 964, 980, 992, 998, 1007, 1017, 1037, 1050, 1065, 1069, 1078, 1111, 1117, 1135, 1151, 1153, 1176, 1187, 1210, 1242, 1244, 1268, 1287, 1292, 1310, 1346, 1366, 1390, 1392, 1400, 1415, 1420, 1425, 1435, 1459, 1474, 1477, 1482, 1487, 1494, 1496, 1498, 1499, 1500, 1515, 1526, 1551, 1572, 1604, 1606, 1649, 1702, 3006, 3043, 3045, 3056, 3066, 3069, 3074, 3107, 3115, 3121, 3126, 3127, 3137, 3142, 3151, 3162, 3182, 3215, 3225, 3245, 3250
Zero-point energy: 218.9 kcal/mol
Entropy at 298.15 K (vibrations below 60 cm^-1 counted as 60): 600.7 J/(mol K)
Rotational constants (GHz): 0.432, 0.342, 0.231

CCn1cc(F)cc1C, C7H10FN:

Harmonic vibrations (cm^-1): 74, 97, 145, 204, 209, 282, 314, 316, 407, 496, 578, 616, 627, 643, 703, 777, 778, 809, 973, 998, 1023, 1062, 1102, 1112, 1162, 1191, 1217, 1302, 1393, 1402, 1418, 1425, 1447, 1474, 1491, 1496, 1499, 1514, 1522, 1564, 1633, 3032, 3045, 3066, 3089, 3108, 3126, 3135, 3138, 3266, 3277
Zero-point energy: 99.8 kcal/mol
Entropy at 298.15 K (vibrations below 60 cm^-1 counted as 60): 390.1 J/(mol K)
Rotational constants (GHz): 2.706, 1.205, 0.903